## Calculated geometry of O=C[C@@]12CCC[C@]13CCC[C@]3(C(=O)Oc1cccnc1)CS2, C17H19NO3S (gas phase, Å, at the energy minimum)

41
O=C[C@@]12CCC[C@]13CCC[C@]3(C(=O)Oc1cccnc1)CS2
H -4.369 1.477 3.267
H 3.306 -1.541 -0.779
H 1.583 -2.431 0.667
C -0.077 0.946 -3.414
C -3.377 1.132 3.521
H 2.733 -0.495 1.389
H 0.716 2.178 -1.757
C -1.281 0.199 2.957
C -2.535 0.616 2.548
C 0.956 -0.389 0.103
C 0.816 0.015 -1.395
C -0.909 0.299 4.288
O -1.884 -0.679 -0.517
H 0.743 1.346 -4.008
C -0.100 -0.610 -3.535
O -0.397 -0.398 2.068
H 2.472 1.061 0.589
H -3.569 1.596 5.613
H -2.115 -1.785 -2.184
C -1.467 -1.155 -1.547
C 2.408 -0.021 0.463
S 0.642 -2.628 -1.531
H -2.825 0.531 1.510
C 0.754 -1.935 0.167
C -0.049 -1.046 -2.077
H 2.405 -0.658 -2.791
N -1.721 0.789 5.227
H 2.556 1.001 -2.229
H -0.162 -2.177 0.694
H 4.177 -0.011 -0.819
C 0.122 1.280 -1.910
C 3.185 -0.457 -0.770
C 0.051 0.378 1.042
H -0.994 1.390 -3.795
H 0.759 -0.981 -4.089
C -2.929 1.198 4.836
C 2.288 -0.012 -1.924
H -0.833 1.430 -1.415
H -0.995 -0.979 -4.037
O -0.156 1.556 0.972
H 0.072 -0.033 4.599

Rotational constants (GHz): 0.576, 0.180, 0.170